# Calculated heats of reaction (gas phase, 298.15 K, ±0.6 kcal/mol)

reaction: type | heat of reaction (kcal/mol) | ΔG (kcal/mol)
CC#CCC(O)(O)OC + chlorine, ClCl ⇌ CC#CC(Cl)C(O)(O)OC + hydrogen chloride, Cl: chlorination of a saturated carbon | -26.0 | -25.3
CC#CCC(O)(O)OC + methane, C ⇌ CC#CC + COC(C)(O)O: exchange of groups with methane | 2.3 | 1.3
CC#CCC(O)OC + hydrogen, [H][H] ⇌ CC=CCC(O)OC: hydrogenation of the C#C bond to C=C | -39.3 | -29.5
CC#CCC(O)OC + chlorine, ClCl ⇌ CC#CCC(O)OCCl + hydrogen chloride, Cl: chlorination of a saturated carbon | -32.3 | -31.3